**Conformers, computed (isolated molecules, atoms numbered as in the SMILES, hydrogens last, from a machine-learned potential, ±0.1 kcal/mol)**

CCOc1snc(C=O)c1OC(F)(F)F

{"conformer": "1", "shape": "C1-C2-O3-C4 180°; C2-O3-C4-S5 2°; N6-C7-C8-O9 178°; C7-C10-O11-C12 -94°; C10-O11-C12-F13 176°", "energy_above_the_lowest_kcal_per_mol": 0.00}
{"conformer": "2", "shape": "C1-C2-O3-C4 78°; C2-O3-C4-S5 17°; N6-C7-C8-O9 177°; C7-C10-O11-C12 -94°; C10-O11-C12-F13 -65°", "energy_above_the_lowest_kcal_per_mol": 0.79}
{"conformer": "3", "shape": "C1-C2-O3-C4 162°; C2-O3-C4-S5 -151°; N6-C7-C8-O9 175°; C7-C10-O11-C12 -89°; C10-O11-C12-F13 -66°", "energy_above_the_lowest_kcal_per_mol": 0.94}
{"conformer": "4", "shape": "C1-C2-O3-C4 81°; C2-O3-C4-S5 6°; N6-C7-C8-O9 -177°; C7-C10-O11-C12 94°; C10-O11-C12-F13 -175°", "energy_above_the_lowest_kcal_per_mol": 0.97}
{"conformer": "5", "shape": "C1-C2-O3-C4 -59°; C2-O3-C4-S5 148°; N6-C7-C8-O9 -175°; C7-C10-O11-C12 91°; C10-O11-C12-F13 -176°", "energy_above_the_lowest_kcal_per_mol": 1.12}

N#Cc1ccc(CC(=C=O)c2ccncc2)cc1

{"conformer": "1", "shape": "C5-C6-C7-C8 -151°; C6-C7-C8-C9 -115°; C7-C8-C11-C12 1°", "energy_above_the_lowest_kcal_per_mol": 0.00}
{"conformer": "2", "shape": "C5-C6-C7-C8 -85°; C6-C7-C8-C9 -1°; C7-C8-C11-C12 0°", "energy_above_the_lowest_kcal_per_mol": 0.28}

CN(C)[C@H]1CC(=O)N(C(F)(F)F)C1

{"conformer": "1", "shape": "C1-N2-C4-C5 -177°; C6-N8-C9-F10 -176°", "energy_above_the_lowest_kcal_per_mol": 0.00}
{"conformer": "2", "shape": "C1-N2-C4-C5 -63°; C6-N8-C9-F10 -68°", "energy_above_the_lowest_kcal_per_mol": 1.19}
{"conformer": "3", "shape": "C1-N2-C4-C5 71°; C6-N8-C9-F10 -65°", "energy_above_the_lowest_kcal_per_mol": 1.39}
{"conformer": "4", "shape": "C1-N2-C4-C5 77°; C6-N8-C9-F10 -59°", "energy_above_the_lowest_kcal_per_mol": 1.97}
{"conformer": "5", "shape": "C1-N2-C4-C5 -65°; C6-N8-C9-F10 -177°", "energy_above_the_lowest_kcal_per_mol": 2.47}

C[C@H](CC#N)OP(=O)(O)O

{"conformer": "1", "shape": "C1-C2-C3-C4 -174°; C1-C2-O6-P7 -132°; C2-O6-P7-O8 11°; O6-P7-O9-H17 -179°; O6-P7-O10-H18 78°; hydrogen bond O10-H···N5 2.18 Å", "energy_above_the_lowest_kcal_per_mol": 0.00}
{"conformer": "2", "shape": "C1-C2-C3-C4 63°; C1-C2-O6-P7 -150°; C2-O6-P7-O8 -51°; O6-P7-O9-H17 -156°; O6-P7-O10-H18 105°", "energy_above_the_lowest_kcal_per_mol": 1.03}
{"conformer": "3", "shape": "C1-C2-C3-C4 -58°; C1-C2-O6-P7 -152°; C2-O6-P7-O8 -46°; O6-P7-O9-H17 -156°; O6-P7-O10-H18 91°", "energy_above_the_lowest_kcal_per_mol": 1.05}
{"conformer": "4", "shape": "C1-C2-C3-C4 -67°; C1-C2-O6-P7 -173°; C2-O6-P7-O8 34°; O6-P7-O9-H17 -92°; O6-P7-O10-H18 -34°", "energy_above_the_lowest_kcal_per_mol": 1.60}
{"conformer": "5", "shape": "C1-C2-C3-C4 64°; C1-C2-O6-P7 -132°; C2-O6-P7-O8 180°; O6-P7-O9-H17 -173°; O6-P7-O10-H18 106°", "energy_above_the_lowest_kcal_per_mol": 2.55}